**Heats of reaction, calculated (isolated molecules, 298.15 K, ±3 kJ/mol)**

reaction: type | heat of reaction (kJ/mol)
CSc1cc(C(F)(F)F)[nH]n1 + O[N+](=O)[O-] (nitric acid) = CSc1n[nH]c(C(F)(F)F)c1[N+](=O)[O-] + O (water): nitration of the aromatic ring with nitric acid | -100.1
Nc1nccc(OC(F)(F)F)n1 + O[N+](=O)[O-] (nitric acid) = Nc1ncc([N+](=O)[O-])c(OC(F)(F)F)n1 + O (water): nitration of the aromatic ring with nitric acid | -91.1
O=C(O)c1ccnc(Cl)n1 + CN (methylamine) = CNC(=O)c1ccnc(Cl)n1 + O (water): condensation of the acid with methylamine | -48.1